# Conformers, calculated (isolated molecules, atoms numbered as in the SMILES, hydrogens last, ±0.1 kcal/mol)

## CC(=O)OC[C@H](O)c1ccncc1

conformer: shape | relative energy (kcal/mol)
1: C1-C2-O4-C5 172°; C2-O4-C5-C6 80°; O4-C5-C6-O7 -85°; C5-C6-O7-H20 30°; C5-C6-C8-C9 -75°; hydrogen bond O7-H···O3 1.86 Å | 0.00
2: C1-C2-O4-C5 -179°; C2-O4-C5-C6 -87°; O4-C5-C6-O7 -60°; C5-C6-O7-H20 49°; C5-C6-C8-C9 -76° | 0.25
3: C1-C2-O4-C5 -178°; C2-O4-C5-C6 -89°; O4-C5-C6-O7 63°; C5-C6-O7-H20 19°; C5-C6-C8-C9 105°; hydrogen bond O7-H···O3 2.01 Å | 0.29
4: C1-C2-O4-C5 -179°; C2-O4-C5-C6 178°; O4-C5-C6-O7 -59°; C5-C6-O7-H20 51°; C5-C6-C8-C9 -80° | 0.58
5: C1-C2-O4-C5 180°; C2-O4-C5-C6 -80°; O4-C5-C6-O7 -66°; C5-C6-O7-H20 173°; C5-C6-C8-C9 -84° | 1.07

## CC(C)(C)[C@H](O)CC#N

1: C1-C2-C5-O6 -61°; C2-C5-O6-H20 172°; C2-C5-C7-C8 179° | 0.00
2: C1-C2-C5-O6 -56°; C2-C5-O6-H20 78°; C2-C5-C7-C8 -168° | 1.41
3: C1-C2-C5-O6 -178°; C2-C5-O6-H20 -71°; C2-C5-C7-C8 75° | 1.53
4: C1-C2-C5-O6 176°; C2-C5-O6-H20 160°; C2-C5-C7-C8 -84° | 2.43
5: C1-C2-C5-O6 -177°; C2-C5-O6-H20 -66°; C2-C5-C7-C8 -176° | 2.58